Computed enthalpies of isomers of C6H11NO (isolated molecules, 298.15 K, from a machine-learned potential, ±0.8 kJ/mol):

isomer,enthalpy above the lowest of these (kJ/mol)
C/N=C\CCC(C)=O,25.4
C/N=C/CCC(C)=O,0.0